# Bond lengths and angles, calculated (isolated molecules, atoms numbered as in the SMILES, hydrogens last)

## CC(=O)n1nnc(S(=O)(=O)[C@@H]2C[C@H](N)CN2)n1

| bond | length (Å) |
| --- | --- |
| C1-C2 | 1.493 |
| C2=O3 | 1.190 |
| C2-N4 | 1.458 |
| N4:N5 | 1.336 |
| N5:N6 | 1.298 |
| N6:C7 | 1.361 |
| C7-S8 | 1.775 |
| S8=O9 | 1.434 |
| S8=O10 | 1.431 |
| S8-C11 | 1.816 |
| C11-C12 | 1.523 |
| C12-C13 | 1.547 |
| C13-N14 | 1.455 |
| C13-C15 | 1.546 |
| C15-N16 | 1.465 |
| C7:N17 | 1.317 |
| N17:N4 | 1.330 |
| N16-C11 | 1.434 |

| angle | value (degrees) |
| --- | --- |
| C1-C2-O3 | 127.8 |
| C1-C2-N4 | 113.4 |
| O3-C2-N4 | 118.7 |
| C2-N4-N5 | 123.1 |
| C2-N4-N17 | 123.0 |
| N5-N4-N17 | 113.9 |
| N4-N5-N6 | 106.0 |
| N5-N6-C7 | 106.0 |
| N6-C7-S8 | 123.2 |
| N6-C7-N17 | 113.1 |
| S8-C7-N17 | 123.8 |
| C7-S8-O9 | 106.6 |
| C7-S8-O10 | 107.6 |
| C7-S8-C11 | 102.1 |

## CC(=O)n1nnc2c(N(C)CC(C)(C)C)cccc21

| bond | length (Å) |
| --- | --- |
| C1-C2 | 1.498 |
| C2=O3 | 1.205 |
| C2-N4 | 1.408 |
| N4:N5 | 1.372 |
| N5:N6 | 1.279 |
| N6:C7 | 1.386 |
| C7:C8 | 1.424 |
| C8-N9 | 1.367 |
| N9-C10 | 1.448 |
| N9-C11 | 1.455 |
| C11-C12 | 1.540 |
| C12-C13 | 1.526 |
| C12-C14 | 1.527 |
| C12-C15 | 1.527 |
| C8:C16 | 1.405 |
| C16:C17 | 1.400 |
| C17:C18 | 1.383 |
| C18:C19 | 1.392 |
| C19:N4 | 1.376 |
| C19:C7 | 1.400 |

| angle | value (degrees) |
| --- | --- |
| C1-C2-O3 | 125.1 |
| C1-C2-N4 | 115.3 |
| O3-C2-N4 | 119.6 |
| C2-N4-N5 | 120.9 |
| C2-N4-C19 | 129.0 |
| N5-N4-C19 | 110.1 |
| N4-N5-N6 | 108.6 |
| N5-N6-C7 | 109.6 |
| N6-C7-C8 | 130.7 |
| N6-C7-C19 | 108.1 |
| C8-C7-C19 | 121.2 |
| C7-C8-N9 | 125.0 |
| C7-C8-C16 | 114.0 |
| N9-C8-C16 | 120.9 |

## CC(=O)n1nnnc1NS(=O)(=O)[C@@H]1C[C@@H](C)C[C@@H]1C(=O)O

| bond | length (Å) |
| --- | --- |
| C1-C2 | 1.492 |
| C2=O3 | 1.205 |
| C2-N4 | 1.413 |
| N4:N5 | 1.373 |
| N5:N6 | 1.273 |
| N6:N7 | 1.371 |
| N7:C8 | 1.310 |
| C8-N9 | 1.356 |
| N9-S10 | 1.669 |
| S10=O11 | 1.419 |
| S10=O12 | 1.425 |
| S10-C13 | 1.770 |
| C13-C14 | 1.533 |
| C14-C15 | 1.548 |
| C15-C16 | 1.521 |
| C15-C17 | 1.543 |
| C17-C18 | 1.533 |
| C18-C19 | 1.512 |
| C19=O20 | 1.201 |
| C19-O21 | 1.350 |
| C8:N4 | 1.362 |
| C18-C13 | 1.540 |

| angle | value (degrees) |
| --- | --- |
| C1-C2-O3 | 126.1 |
| C1-C2-N4 | 115.2 |
| O3-C2-N4 | 118.7 |
| C2-N4-N5 | 123.5 |
| C2-N4-C8 | 129.4 |
| N5-N4-C8 | 107.1 |
| N4-N5-N6 | 106.3 |
| N5-N6-N7 | 112.2 |
| N6-N7-C8 | 105.4 |
| N7-C8-N9 | 127.6 |
| N7-C8-N4 | 109.1 |
| N9-C8-N4 | 123.4 |
| C8-N9-S10 | 124.6 |
| N9-S10-O11 | 108.7 |

## CC(=O)n1nnnc1NS(=O)(=O)[C@@H]1C[C@H](C)C[C@@H]1C(=O)O

| bond | length (Å) |
| --- | --- |
| C1-C2 | 1.492 |
| C2=O3 | 1.205 |
| C2-N4 | 1.414 |
| N4:N5 | 1.373 |
| N5:N6 | 1.273 |
| N6:N7 | 1.371 |
| N7:C8 | 1.310 |
| C8-N9 | 1.357 |
| N9-S10 | 1.670 |
| S10=O11 | 1.419 |
| S10=O12 | 1.425 |
| S10-C13 | 1.770 |
| C13-C14 | 1.527 |
| C14-C15 | 1.536 |
| C15-C16 | 1.520 |
| C15-C17 | 1.552 |
| C17-C18 | 1.542 |
| C18-C19 | 1.513 |
| C19=O20 | 1.201 |
| C19-O21 | 1.350 |
| C8:N4 | 1.362 |
| C18-C13 | 1.543 |

| angle | value (degrees) |
| --- | --- |
| C1-C2-O3 | 126.1 |
| C1-C2-N4 | 115.1 |
| O3-C2-N4 | 118.7 |
| C2-N4-N5 | 123.4 |
| C2-N4-C8 | 129.5 |
| N5-N4-C8 | 107.1 |
| N4-N5-N6 | 106.4 |
| N5-N6-N7 | 112.1 |
| N6-N7-C8 | 105.4 |
| N7-C8-N9 | 127.7 |
| N7-C8-N4 | 109.1 |
| N9-C8-N4 | 123.3 |
| C8-N9-S10 | 124.4 |
| N9-S10-O11 | 108.6 |

## CC(=O)n1nnnc1O[C@@H](N)C=O

| bond | length (Å) |
| --- | --- |
| C1-C2 | 1.495 |
| C2=O3 | 1.197 |
| C2-N4 | 1.429 |
| N4:N5 | 1.370 |
| N5:N6 | 1.274 |
| N6:N7 | 1.370 |
| N7:C8 | 1.310 |
| C8-O9 | 1.309 |
| O9-C10 | 1.500 |
| C10-N11 | 1.387 |
| C10-C12 | 1.522 |
| C12=O13 | 1.201 |
| C8:N4 | 1.360 |

| angle | value (degrees) |
| --- | --- |
| C1-C2-O3 | 126.3 |
| C1-C2-N4 | 114.2 |
| O3-C2-N4 | 119.5 |
| C2-N4-N5 | 122.3 |
| C2-N4-C8 | 130.9 |
| N5-N4-C8 | 106.8 |
| N4-N5-N6 | 106.8 |
| N5-N6-N7 | 111.7 |
| N6-N7-C8 | 105.4 |
| N7-C8-O9 | 127.9 |
| N7-C8-N4 | 109.3 |
| O9-C8-N4 | 122.8 |
| C8-O9-C10 | 113.5 |
| O9-C10-N11 | 116.4 |

## CC(=O)n1nnnc1Oc1nsc(C(N)=O)n1

| bond | length (Å) |
| --- | --- |
| C1-C2 | 1.493 |
| C2=O3 | 1.199 |
| C2-N4 | 1.430 |
| N4:N5 | 1.360 |
| N5:N6 | 1.280 |
| N6:N7 | 1.370 |
| N7:C8 | 1.297 |
| C8-O9 | 1.340 |
| O9-C10 | 1.357 |
| C10:N11 | 1.305 |
| N11:S12 | 1.647 |
| S12:C13 | 1.702 |
| C13-C14 | 1.492 |
| C14-N15 | 1.345 |
| C14=O16 | 1.216 |
| C13:N17 | 1.311 |
| C8:N4 | 1.359 |
| N17:C10 | 1.351 |

| angle | value (degrees) |
| --- | --- |
| C1-C2-O3 | 126.5 |
| C1-C2-N4 | 114.4 |
| O3-C2-N4 | 119.0 |
| C2-N4-N5 | 122.4 |
| C2-N4-C8 | 131.1 |
| N5-N4-C8 | 106.5 |
| N4-N5-N6 | 106.8 |
| N5-N6-N7 | 111.5 |
| N6-N7-C8 | 105.1 |
| N7-C8-O9 | 124.7 |
| N7-C8-N4 | 110.0 |
| O9-C8-N4 | 125.2 |
| C8-O9-C10 | 116.5 |
| O9-C10-N11 | 122.2 |